Calculated conformers (isolated molecules, atoms numbered as in the SMILES, hydrogens last, ±0.4 kJ/mol)

**NS(=O)(=O)[C@H]1C[C@@](S)(NC(=O)CCl)C[C@H](Cl)[C@H]2CCC[C@@H]21**

{"conformer": "1", "shape": "H22-N1-S2-O3 -135°; N1-S2-C5-C6 164°; C6-C7-S8-H27 45°; C6-C7-N9-C10 65°; C7-N9-C10-O11 -2°", "relative_energy_kj_per_mol": 0.00}
{"conformer": "2", "shape": "H22-N1-S2-O3 -134°; N1-S2-C5-C6 164°; C6-C7-S8-H27 -178°; C6-C7-N9-C10 -173°; C7-N9-C10-O11 -5°", "relative_energy_kj_per_mol": 0.85}
{"conformer": "3", "shape": "H22-N1-S2-O3 -21°; N1-S2-C5-C6 -77°; C6-C7-S8-H27 59°; C6-C7-N9-C10 -63°; C7-N9-C10-O11 9°; hydrogen bond N1-H···O11 2.12 Å", "relative_energy_kj_per_mol": 2.79}
{"conformer": "4", "shape": "H22-N1-S2-O3 2°; N1-S2-C5-C6 50°; C6-C7-S8-H27 47°; C6-C7-N9-C10 63°; C7-N9-C10-O11 -4°", "relative_energy_kj_per_mol": 5.08}

**NS(=O)(=O)[C@H]1C[C@H](SCc2nnn[nH]2)[C@@H]2O[C@H](F)C[C@H]21**

{"conformer": "1", "shape": "H21-N1-S2-O3 124°; N1-S2-C5-C6 62°; C6-C7-S8-C9 174°; C7-S8-C9-C10 135°; S8-C9-C10-N11 114°", "relative_energy_kj_per_mol": 0.00}
{"conformer": "2", "shape": "H21-N1-S2-O3 125°; N1-S2-C5-C6 60°; C6-C7-S8-C9 -173°; C7-S8-C9-C10 -45°; S8-C9-C10-N11 -86°; hydrogen bond N14-H···O16 2.03 Å", "relative_energy_kj_per_mol": 0.12}
{"conformer": "3", "shape": "H21-N1-S2-O3 3°; N1-S2-C5-C6 174°; C6-C7-S8-C9 173°; C7-S8-C9-C10 135°; S8-C9-C10-N11 114°", "relative_energy_kj_per_mol": 2.18}
{"conformer": "4", "shape": "H21-N1-S2-O3 -131°; N1-S2-C5-C6 -58°; C6-C7-S8-C9 173°; C7-S8-C9-C10 136°; S8-C9-C10-N11 118°", "relative_energy_kj_per_mol": 10.33}

**NS(=O)(=O)[C@H]1C[C@H](SCc2nnn[nH]2)[C@@H]2O[C@@H](F)C[C@H]21**

{"conformer": "1", "shape": "H21-N1-S2-O3 126°; N1-S2-C5-C6 59°; C6-C7-S8-C9 -177°; C7-S8-C9-C10 -41°; S8-C9-C10-N11 -86°; hydrogen bond N14-H···O16 2.07 Å", "relative_energy_kj_per_mol": 0.00}
{"conformer": "2", "shape": "H21-N1-S2-O3 134°; N1-S2-C5-C6 176°; C6-C7-S8-C9 -177°; C7-S8-C9-C10 -42°; S8-C9-C10-N11 -87°; hydrogen bond N14-H···O16 2.07 Å", "relative_energy_kj_per_mol": 2.69}
{"conformer": "3", "shape": "H21-N1-S2-O3 134°; N1-S2-C5-C6 176°; C6-C7-S8-C9 157°; C7-S8-C9-C10 107°; S8-C9-C10-N11 120°; hydrogen bond N14-H···O16 1.86 Å", "relative_energy_kj_per_mol": 5.38}
{"conformer": "4", "shape": "H21-N1-S2-O3 130°; N1-S2-C5-C6 -60°; C6-C7-S8-C9 -177°; C7-S8-C9-C10 -41°; S8-C9-C10-N11 -86°; hydrogen bond N14-H···O16 2.07 Å", "relative_energy_kj_per_mol": 5.79}

**NS(=O)(=O)[C@H]1C[C@H]1C(=O)Nc1nc2ccccc2o1**

{"conformer": "1", "shape": "H20-N1-S2-O3 -174°; N1-S2-C5-C6 -3°; C6-C7-C8-O9 1°; C7-C8-N10-C11 -12°; C8-N10-C11-N12 16°; hydrogen bond N1-H···O9 2.06 Å", "relative_energy_kj_per_mol": 0.00}
{"conformer": "2", "shape": "H20-N1-S2-O3 167°; N1-S2-C5-C6 -168°; C6-C7-C8-O9 -24°; C7-C8-N10-C11 -13°; C8-N10-C11-N12 -6°; hydrogen bond N1-H···N12 2.12 Å", "relative_energy_kj_per_mol": 5.63}
{"conformer": "3", "shape": "H20-N1-S2-O3 40°; N1-S2-C5-C6 -142°; C6-C7-C8-O9 139°; C7-C8-N10-C11 179°; C8-N10-C11-N12 180°; hydrogen bond N1-H···O9 2.07 Å", "relative_energy_kj_per_mol": 6.24}
{"conformer": "4", "shape": "H20-N1-S2-O3 40°; N1-S2-C5-C6 -144°; C6-C7-C8-O9 130°; C7-C8-N10-C11 -6°; C8-N10-C11-N12 151°; hydrogen bond N1-H···O9 2.05 Å", "relative_energy_kj_per_mol": 7.95}
{"conformer": "5", "shape": "H20-N1-S2-O3 53°; N1-S2-C5-C6 -3°; C6-C7-C8-O9 -1°; C7-C8-N10-C11 -20°; C8-N10-C11-N12 -171°; hydrogen bond N1-H···O9 2.08 Å", "relative_energy_kj_per_mol": 8.14}

**NS(=O)(=O)[C@H]1C[C@@H]1C(=O)Nc1nc2ccccc2o1**

{"conformer": "1", "shape": "H20-N1-S2-O3 -170°; N1-S2-C5-C6 -145°; C6-C7-C8-O9 -8°; C7-C8-N10-C11 12°; C8-N10-C11-N12 9°; hydrogen bond N1-H···N12 2.19 Å", "relative_energy_kj_per_mol": 0.00}
{"conformer": "2", "shape": "H20-N1-S2-O3 171°; N1-S2-C5-C6 -149°; C6-C7-C8-O9 -7°; C7-C8-N10-C11 7°; C8-N10-C11-N12 -168°", "relative_energy_kj_per_mol": 13.63}
{"conformer": "3", "shape": "H20-N1-S2-O3 -179°; N1-S2-C5-C6 83°; C6-C7-C8-O9 -2°; C7-C8-N10-C11 19°; C8-N10-C11-N12 -172°", "relative_energy_kj_per_mol": 15.79}
{"conformer": "4", "shape": "H20-N1-S2-O3 -44°; N1-S2-C5-C6 85°; C6-C7-C8-O9 -31°; C7-C8-N10-C11 -179°; C8-N10-C11-N12 180°", "relative_energy_kj_per_mol": 19.44}
{"conformer": "5", "shape": "H20-N1-S2-O3 -179°; N1-S2-C5-C6 85°; C6-C7-C8-O9 -28°; C7-C8-N10-C11 179°; C8-N10-C11-N12 6°", "relative_energy_kj_per_mol": 25.30}

**NS(=O)(=O)[C@H]1C[C@H]1CCO**

{"conformer": "1", "shape": "H11-N1-S2-O3 170°; N1-S2-C5-C6 -163°; C6-C7-C8-C9 153°; C7-C8-C9-O10 -71°; C8-C9-O10-H21 -46°; hydrogen bond N1-H···O10 1.99 Å; hydrogen bond O10-H···O3 2.21 Å", "relative_energy_kj_per_mol": 0.00}
{"conformer": "2", "shape": "H11-N1-S2-O3 169°; N1-S2-C5-C6 -149°; C6-C7-C8-C9 173°; C7-C8-C9-O10 -63°; C8-C9-O10-H21 -177°; hydrogen bond N1-H···O10 1.96 Å", "relative_energy_kj_per_mol": 5.96}
{"conformer": "3", "shape": "H11-N1-S2-O3 -45°; N1-S2-C5-C6 -155°; C6-C7-C8-C9 171°; C7-C8-C9-O10 -67°; C8-C9-O10-H21 176°; hydrogen bond N1-H···O10 2.01 Å", "relative_energy_kj_per_mol": 9.18}
{"conformer": "4", "shape": "H11-N1-S2-O3 -30°; N1-S2-C5-C6 -155°; C6-C7-C8-C9 167°; C7-C8-C9-O10 -62°; C8-C9-O10-H21 69°; hydrogen bond N1-H···O10 2.18 Å", "relative_energy_kj_per_mol": 9.25}
{"conformer": "5", "shape": "H11-N1-S2-O3 -123°; N1-S2-C5-C6 104°; C6-C7-C8-C9 171°; C7-C8-C9-O10 -47°; C8-C9-O10-H21 -46°; hydrogen bond O10-H···O4 2.00 Å", "relative_energy_kj_per_mol": 9.46}